## Proton affinities, computed (isolated molecules, 298.15 K, ±0.5 kcal/mol)

### NCNc1cccc(C(=O)O)c1

| ion formed | atom | proton affinity (kcal/mol) |
| --- | --- | --- |
| NC[NH2+]c1cccc(C(=O)O)c1 | N | 219.4 |
| [NH3+]CNc1cccc(C(=O)O)c1 | N | 218.6 |
| NCNc1cccc(C(O)=[OH+])c1 | O | 205.0 |

### NCNc1cccc(C(N)=O)c1

| ion formed | atom | proton affinity (kcal/mol) |
| --- | --- | --- |
| NC(=O)c1cccc(NC[NH3+])c1 | N | 221.6 |
| NC[NH2+]c1cccc(C(N)=O)c1 | N | 221.2 |
| NCNc1cccc(C(N)=[OH+])c1 | O | 220.3 |

### NCNc1cccc(C=O)c1

| ion formed | atom | proton affinity (kcal/mol) |
| --- | --- | --- |
| NC[NH2+]c1cccc(C=O)c1 | N | 218.1 |
| [NH3+]CNc1cccc(C=O)c1 | N | 217.9 |
| NCNc1cccc(C=[OH+])c1 | O | 207.0 |

### NCNc1cccc(F)c1

| ion formed | atom | proton affinity (kcal/mol) |
| --- | --- | --- |
| NC[NH2+]c1cccc(F)c1 | N | 218.0 |
| [NH3+]CNc1cccc(F)c1 | N | 216.3 |